## Tautomers, calculated (isolated molecules, 298.15 K, ±3 kJ/mol)

| tautomer A | tautomer B | ΔH (A to B) (kJ/mol) | ΔG (A to B) (kJ/mol) | B at equilibrium (%) |
| --- | --- | --- | --- | --- |
| C=CC=C(C(=O)OC(=C)O)c1ccncc1 | C=CC=C(C(=O)OC(C)=O)c1ccncc1 | -79 | -81 | >99 |
| C=CC=C(C(O)=S)c1ccc([N+](=O)[O-])cc1 | C=CC=C(C(=O)S)c1ccc([N+](=O)[O-])cc1 | -13 | -15 | >99 |